Geometry of CC(C)[C@H]1NCN[C@H]2CCNCC[C@H](S(=O)(=O)CP(C)C)[C@H]21, C15H32N3O2PS (calculated, isolated molecules, Å, at the energy minimum)

Rotational constants (GHz): 0.299, 0.198, 0.159

54
CC(C)[C@H]1NCN[C@H]2CCNCC[C@H](S(=O)(=O)CP(C)C)[C@H]21 C15H32N3O2PS
H -1.403 -2.142 -1.222
C 3.058 -0.872 -1.204
P 1.373 -1.213 4.169
H 2.169 -0.050 2.206
H -1.314 3.830 0.034
H -0.069 -3.140 3.813
H -3.121 -2.488 -1.165
H 3.462 -1.185 -3.166
N 3.271 -0.395 -2.566
H -2.480 -1.507 -2.482
H 0.588 0.370 5.785
C 0.358 1.670 -1.893
H -1.620 1.644 0.772
O -0.679 0.286 1.951
C 1.571 -0.954 2.334
S 0.091 -0.776 1.353
C -4.110 -0.042 -0.741
H -2.474 -0.693 0.460
C 0.785 0.435 4.715
H -4.345 0.144 -1.792
C -1.243 3.017 -0.685
H 1.576 1.171 4.570
C 2.201 0.401 -3.159
H 2.454 1.612 -1.394
C 0.733 -0.209 -0.236
C -0.182 -2.175 4.303
H -0.354 -2.347 5.365
H 3.744 -1.706 -1.065
H -4.314 0.868 -0.182
H -4.773 -0.831 -0.385
H -1.749 3.329 -1.603
C 1.641 -1.326 -0.810
O -0.501 -2.078 1.215
H -1.040 -1.659 3.877
C -0.249 0.363 -1.300
C -2.651 -0.464 -0.591
H -0.114 0.756 4.196
H 1.743 -2.125 -0.077
H 0.712 2.720 -0.181
H 1.140 -1.788 -1.661
N -1.939 1.861 -0.164
H -2.104 0.995 -2.009
C 1.830 1.606 -2.290
H 2.060 2.538 -2.804
H 2.559 0.739 -4.131
H 3.381 -0.101 -0.499
N 0.163 2.825 -1.028
C -1.741 0.696 -1.014
H 1.367 0.614 0.112
H -0.223 1.868 -2.801
H 1.301 -0.196 -3.354
H -0.280 -0.379 -2.098
H 2.128 -1.799 1.935
C -2.388 -1.720 -1.413